**Computed conformers (isolated molecules, atoms numbered as in the SMILES, hydrogens last, ±0.4 kJ/mol)**

**CC(=O)CC(=O)[C@@H](CN(C)C)c1nc(OC(F)(F)F)cnc1F**

conformer: shape | relative energy (kJ/mol)
1: C1-C2-C4-C5 59°; C2-C4-C5-O6 -84°; C4-C5-C7-C8 -51°; C5-C7-C8-N9 -48°; C7-C8-N9-C10 -67° | 0.0
2: C1-C2-C4-C5 -85°; C2-C4-C5-O6 103°; C4-C5-C7-C8 142°; C5-C7-C8-N9 -66°; C7-C8-N9-C10 155° | 0.0
3: C1-C2-C4-C5 -89°; C2-C4-C5-O6 99°; C4-C5-C7-C8 153°; C5-C7-C8-N9 -70°; C7-C8-N9-C10 -82° | 0.3
4: C1-C2-C4-C5 -83°; C2-C4-C5-O6 113°; C4-C5-C7-C8 119°; C5-C7-C8-N9 -60°; C7-C8-N9-C10 -87° | 1.5
5: C1-C2-C4-C5 178°; C2-C4-C5-O6 -93°; C4-C5-C7-C8 176°; C5-C7-C8-N9 168°; C7-C8-N9-C10 69° | 4.5

**CC(=O)CC(=O)N[C@@H]1CCC[C@@H]1S[C@@]1(P(C)C)CC[C@@H]1N**

1: C1-C2-C4-C5 -152°; C2-C4-C5-O6 158°; C4-C5-N7-C8 -169°; C5-N7-C8-C9 -118°; C11-C12-S13-C14 174°; hydrogen bond N7-H···O3 1.93 Å; hydrogen bond N21-H···O6 2.04 Å | 0.0
2: C1-C2-C4-C5 81°; C2-C4-C5-O6 -86°; C4-C5-N7-C8 -171°; C5-N7-C8-C9 -81°; C11-C12-S13-C14 147° | 3.9
3: C1-C2-C4-C5 109°; C2-C4-C5-O6 -128°; C4-C5-N7-C8 -165°; C5-N7-C8-C9 -153°; C11-C12-S13-C14 63°; hydrogen bond N7-H···O3 2.09 Å | 7.0
4: C1-C2-C4-C5 -100°; C2-C4-C5-O6 143°; C4-C5-N7-C8 -176°; C5-N7-C8-C9 -108°; C11-C12-S13-C14 133°; hydrogen bond N7-H···O3 2.23 Å; hydrogen bond N21-H···O3 2.21 Å | 8.6
5: C1-C2-C4-C5 79°; C2-C4-C5-O6 -78°; C4-C5-N7-C8 -171°; C5-N7-C8-C9 -75°; C11-C12-S13-C14 170° | 9.5

**CC(=O)CC(=O)N[C@@H]1CCC[C@@H]1S[C@@]1(P(C)C)CC[C@H]1N**

1: C1-C2-C4-C5 76°; C2-C4-C5-O6 -69°; C4-C5-N7-C8 180°; C5-N7-C8-C9 -97°; C11-C12-S13-C14 149°; hydrogen bond N7-H···N21 2.04 Å | 0.0
2: C1-C2-C4-C5 45°; C2-C4-C5-O6 -60°; C4-C5-N7-C8 -173°; C5-N7-C8-C9 -146°; C11-C12-S13-C14 129° | 3.6
3: C1-C2-C4-C5 69°; C2-C4-C5-O6 -107°; C4-C5-N7-C8 22°; C5-N7-C8-C9 -162°; C11-C12-S13-C14 103° | 13.9
4: C1-C2-C4-C5 81°; C2-C4-C5-O6 -137°; C4-C5-N7-C8 167°; C5-N7-C8-C9 40°; C11-C12-S13-C14 158°; hydrogen bond N7-H···N21 2.03 Å | 17.6
5: C1-C2-C4-C5 -77°; C2-C4-C5-O6 77°; C4-C5-N7-C8 178°; C5-N7-C8-C9 -111°; C11-C12-S13-C14 94° | 18.6